Conformers (computed, gas phase, atoms numbered as in the SMILES, hydrogens last, machine-learned potential, ±0.1 kcal/mol):

C=C[C@@H](CCl)N/C=C/Oc1ccccc1

conformer  shape                                                                                         energy above the lowest (kcal/mol)
1          C1-C2-C3-C4 101°; C2-C3-C4-Cl5 -180°; C2-C3-N6-C7 74°; C3-N6-C7-C8 -8°; C7-C8-O9-C10 135°     0.00
2          C1-C2-C3-C4 110°; C2-C3-C4-Cl5 65°; C2-C3-N6-C7 62°; C3-N6-C7-C8 17°; C7-C8-O9-C10 134°       0.34
3          C1-C2-C3-C4 -103°; C2-C3-C4-Cl5 -174°; C2-C3-N6-C7 72°; C3-N6-C7-C8 134°; C7-C8-O9-C10 -130°  1.46
4          C1-C2-C3-C4 115°; C2-C3-C4-Cl5 -75°; C2-C3-N6-C7 157°; C3-N6-C7-C8 10°; C7-C8-O9-C10 -130°    1.61
5          C1-C2-C3-C4 115°; C2-C3-C4-Cl5 -179°; C2-C3-N6-C7 66°; C3-N6-C7-C8 126°; C7-C8-O9-C10 1°      2.52

C=C[C@@H](CCl)N/C=C\[Si](C)(C)C

conformer  shape                                                                                         energy above the lowest (kcal/mol)
1          C1-C2-C3-C4 112°; C2-C3-C4-Cl5 -179°; C2-C3-N6-C7 64°; C3-N6-C7-C8 151°; C7-C8-Si9-C10 -179°  0.00
2          C1-C2-C3-C4 118°; C2-C3-C4-Cl5 65°; C2-C3-N6-C7 64°; C3-N6-C7-C8 -151°; C7-C8-Si9-C10 -61°    0.47
3          C1-C2-C3-C4 120°; C2-C3-C4-Cl5 64°; C2-C3-N6-C7 67°; C3-N6-C7-C8 -153°; C7-C8-Si9-C10 156°    0.54
4          C1-C2-C3-C4 -134°; C2-C3-C4-Cl5 -66°; C2-C3-N6-C7 164°; C3-N6-C7-C8 150°; C7-C8-Si9-C10 61°   0.93

C=C[C@@H](CCl)N/C=C\c1ccc(Cl)cc1

conformer  shape                                                                                         energy above the lowest (kcal/mol)
1          C1-C2-C3-C4 -138°; C2-C3-C4-Cl5 65°; C2-C3-N6-C7 165°; C3-N6-C7-C8 149°; C7-C8-C9-C10 -146°   0.00
2          C1-C2-C3-C4 113°; C2-C3-C4-Cl5 -178°; C2-C3-N6-C7 65°; C3-N6-C7-C8 149°; C7-C8-C9-C10 -41°    0.02
3          C1-C2-C3-C4 -135°; C2-C3-C4-Cl5 -66°; C2-C3-N6-C7 166°; C3-N6-C7-C8 153°; C7-C8-C9-C10 35°    0.20
4          C1-C2-C3-C4 2°; C2-C3-C4-Cl5 -176°; C2-C3-N6-C7 -63°; C3-N6-C7-C8 -149°; C7-C8-C9-C10 146°    0.50
5          C1-C2-C3-C4 -117°; C2-C3-C4-Cl5 -170°; C2-C3-N6-C7 72°; C3-N6-C7-C8 -155°; C7-C8-C9-C10 -36°  0.51

C=C[C@@H](CCl)N/C=C/c1ccc(OC)cc1

conformer  shape                                                                                        energy above the lowest (kcal/mol)
1          C1-C2-C3-C4 113°; C2-C3-C4-Cl5 -179°; C2-C3-N6-C7 63°; C3-N6-C7-C8 143°; C7-C8-C9-C10 -19°   0.00
2          C1-C2-C3-C4 110°; C2-C3-C4-Cl5 65°; C2-C3-N6-C7 68°; C3-N6-C7-C8 11°; C7-C8-C9-C10 -23°      0.15
3          C1-C2-C3-C4 115°; C2-C3-C4-Cl5 -179°; C2-C3-N6-C7 65°; C3-N6-C7-C8 141°; C7-C8-C9-C10 -23°   0.15
4          C1-C2-C3-C4 -140°; C2-C3-C4-Cl5 63°; C2-C3-N6-C7 167°; C3-N6-C7-C8 -16°; C7-C8-C9-C10 -160°  0.32
5          C1-C2-C3-C4 121°; C2-C3-C4-Cl5 64°; C2-C3-N6-C7 64°; C3-N6-C7-C8 -143°; C7-C8-C9-C10 23°     0.89